Interaction energies (calculated, gas phase, molecules kept rigid in the shapes that they have in contact, zero with the same shapes far apart, from a machine-learned potential, ±0.4 kJ/mol)

CCC[P@@H]Br and C=C, Br···C

distance (Å): energy (kJ/mol)
3.72: -8.0
3.92: -11.1
4.12: -11.9
4.32: -11.4
4.52: -10.3
4.82: -8.5
5.12: -6.7
5.62: -4.4
6.12: -2.9
7.12: -1.3
8.12: -0.6
10.12: -0.2

Cl and Cl, Cl···Cl

3.40: -2.4
3.60: -7.1
3.80: -8.1
4.00: -7.6
4.20: -6.5
4.50: -4.9
4.80: -3.5
5.30: -2.1
5.80: -1.3
6.80: -0.5
7.80: -0.2
9.80: -0.1